Reaction thermochemistry (calculated, gas phase, 298.15 K, from a machine-learned potential, ±1.8 kJ/mol):

reaction: ΔH (kJ/mol)
CC(Cl)B(O)O + Cl = CCB(O)O + ClCl: 131
OB(O)CCCl + Cl = CCB(O)O + ClCl: 128
2 CC = CCC + C: -11
CC(C)Cl + Cl = CCC + ClCl: 134
C#N + CCC = CCC#N + C: -42
CC(Cl)C#N + Cl = CCC#N + ClCl: 100
CCC(=O)NC + O = CCC(=O)O + CN: 23
CC + O=C=O = CCC(=O)O: 26